## Conformers (computed, gas phase, atoms numbered as in the SMILES, hydrogens last, ±0.1 kcal/mol)

### CC(=O)C[C@H]1C[N@]1Oc1ccccc1

conformer	shape	relative energy (kcal/mol)
1	C1-C2-C4-C5 -50°; C2-C4-C5-C6 -148°; C6-N7-O8-C9 -164°; N7-O8-C9-C10 -6°	0.00
2	C1-C2-C4-C5 -180°; C2-C4-C5-C6 88°; C6-N7-O8-C9 -160°; N7-O8-C9-C10 -1°	0.27
3	C1-C2-C4-C5 -172°; C2-C4-C5-C6 95°; C6-N7-O8-C9 99°; N7-O8-C9-C10 1°	0.34
4	C1-C2-C4-C5 55°; C2-C4-C5-C6 -156°; C6-N7-O8-C9 148°; N7-O8-C9-C10 176°	0.50

### CC(=O)C[C@H]1C[N@@]1[S@@](C)=O

conformer	shape	relative energy (kcal/mol)
1	C1-C2-C4-C5 163°; C2-C4-C5-C6 -148°; C6-N7-S8-C9 -93°	0.00
2	C1-C2-C4-C5 -178°; C2-C4-C5-C6 94°; C6-N7-S8-C9 -94°	0.10
3	C1-C2-C4-C5 -71°; C2-C4-C5-C6 92°; C6-N7-S8-C9 -97°	1.55

### CC(=O)C[C@H]1C[N@]1[Si](C)(C)C

conformer	shape	relative energy (kcal/mol)
1	C1-C2-C4-C5 168°; C2-C4-C5-C6 -151°; C6-N7-Si8-C9 -46°	0.00
2	C1-C2-C4-C5 98°; C2-C4-C5-C6 -145°; C6-N7-Si8-C9 84°	0.24
3	C1-C2-C4-C5 -177°; C2-C4-C5-C6 90°; C6-N7-Si8-C9 -37°	1.48

### CC(=O)C[C@H]1CN1c1ccc(C(F)(F)F)cc1

conformer	shape	relative energy (kcal/mol)
1	C1-C2-C4-C5 166°; C2-C4-C5-C6 -152°; C6-N7-C8-C9 -125°; C10-C11-C12-F13 -87°	0.00
2	C1-C2-C4-C5 -175°; C2-C4-C5-C6 91°; C6-N7-C8-C9 57°; C10-C11-C12-F13 -24°	1.93
3	C1-C2-C4-C5 -91°; C2-C4-C5-C6 92°; C6-N7-C8-C9 -128°; C10-C11-C12-F13 177°	2.88
4	C1-C2-C4-C5 -177°; C2-C4-C5-C6 90°; C6-N7-C8-C9 -42°; C10-C11-C12-F13 96°	3.08
5	C1-C2-C4-C5 82°; C2-C4-C5-C6 82°; C6-N7-C8-C9 -130°; C10-C11-C12-F13 -43°	3.12

### CC(=O)C[N@]1C[C@H]1C1CCC1

conformer	shape	relative energy (kcal/mol)
1	C1-C2-C4-N5 -31°; C2-C4-N5-C6 -90°; C6-C7-C8-C9 135°	0.00
2	C1-C2-C4-N5 63°; C2-C4-N5-C6 155°; C6-C7-C8-C9 137°	0.19
3	C1-C2-C4-N5 34°; C2-C4-N5-C6 156°; C6-C7-C8-C9 159°	0.29
4	C1-C2-C4-N5 -32°; C2-C4-N5-C6 -86°; C6-C7-C8-C9 -95°	0.74